Reaction enthalpies from bond strengths, calculated (gas phase, 298.15 K, bond dissociation enthalpies in kJ/mol, from a machine-learned potential, ±2 kJ/mol):

NC1CC1C=C[N+](=O)[O-] + CCl -> CN + O=[N+]([O-])C=CC1CC1Cl: ΔH 26.3 kJ/mol
  broken: N-C in NC1CC1C=C[N+](=O)[O-] 405.1, C-Cl in CCl 349.7
  formed: N-C in CN 352.4, C-Cl in O=[N+]([O-])C=CC1CC1Cl 376.1